Calculated conformers (gas phase, atoms numbered as in the SMILES, hydrogens last, ±0.4 kJ/mol):

CNc1nc(Oc2ccc(C(F)F)cc2Br)c(Cl)c2ccccc12:

{"conformer": "1", "shape": "C1-N2-C3-N4 9°; N4-C5-O6-C7 -12°; C5-O6-C7-C8 109°; C9-C10-C11-F12 24°", "relative_energy_kj_per_mol": 0.00}
{"conformer": "2", "shape": "C1-N2-C3-N4 6°; N4-C5-O6-C7 12°; C5-O6-C7-C8 -111°; C9-C10-C11-F12 -127°", "relative_energy_kj_per_mol": 0.04}
{"conformer": "3", "shape": "C1-N2-C3-N4 11°; N4-C5-O6-C7 -13°; C5-O6-C7-C8 112°; C9-C10-C11-F12 156°", "relative_energy_kj_per_mol": 0.83}

N[C@@](O)(CF)C[SiH3]:

{"conformer": "1", "shape": "H8-N1-C2-O3 -66°; N1-C2-O3-H10 68°; N1-C2-C4-F5 -63°; N1-C2-C6-Si7 -42°", "relative_energy_kj_per_mol": 0.00}
{"conformer": "2", "shape": "H8-N1-C2-O3 -46°; N1-C2-O3-H10 167°; N1-C2-C4-F5 -172°; N1-C2-C6-Si7 77°", "relative_energy_kj_per_mol": 0.23}
{"conformer": "3", "shape": "H8-N1-C2-O3 80°; N1-C2-O3-H10 34°; N1-C2-C4-F5 62°; N1-C2-C6-Si7 162°", "relative_energy_kj_per_mol": 5.19}
{"conformer": "4", "shape": "H8-N1-C2-O3 79°; N1-C2-O3-H10 34°; N1-C2-C4-F5 60°; N1-C2-C6-Si7 -66°", "relative_energy_kj_per_mol": 6.64}
{"conformer": "5", "shape": "H8-N1-C2-O3 171°; N1-C2-O3-H10 -39°; N1-C2-C4-F5 -49°; N1-C2-C6-Si7 48°", "relative_energy_kj_per_mol": 6.74}